# Computed electron affinities of radicals (gas phase, 298.15 K, ±0.5 kcal/mol)

radical                   anion                      electron affinity (kcal/mol)
CSCC[CH]C(=O)N=[N+]=[N-]  CSCC[CH-]C(=O)N=[N+]=[N-]  54.9